**Computed enthalpies of isomers (gas phase, 298.15 K, machine-learned potential, ±1.5 kJ/mol)**

**C15H18N2O2**

| isomer | relative enthalpy (kJ/mol) |
| --- | --- |
| CN(C)[C@H]1C[C@H]2C[C@H](Oc3cccc4ncoc34)[C@H]21 | 0 |
| CN(C)[C@H]1C[C@H]2C[C@@H](Oc3cccc4ncoc34)[C@H]21 | 14 |

**C7H6BrN**

| isomer | relative enthalpy (kJ/mol) |
| --- | --- |
| C=Cc1cccc(Br)n1 | 0 |
| C=Cc1ccc(Br)cn1 | 8 |
| C=Cc1ccc(Br)nc1 | 10 |